Conformers, calculated (gas phase, atoms numbered as in the SMILES, hydrogens last, from a machine-learned potential, ±0.4 kJ/mol)

NCc1cnccc1Cc1ccnc2c1C[C@H](C(F)F)O2

conformer: shape, ΔE (kJ/mol)
1: H22-N1-C2-C3 66°; N1-C2-C3-C4 -120°; C7-C8-C9-C10 -123°; C8-C9-C10-C11 -135°; C16-C17-C18-F19 69°, 0.00
2: H22-N1-C2-C3 62°; N1-C2-C3-C4 -107°; C7-C8-C9-C10 21°; C8-C9-C10-C11 -115°; C16-C17-C18-F19 69°, 0.82
3: H22-N1-C2-C3 61°; N1-C2-C3-C4 -106°; C7-C8-C9-C10 36°; C8-C9-C10-C11 -112°; C16-C17-C18-F19 58°, 3.95
4: H22-N1-C2-C3 176°; N1-C2-C3-C4 -115°; C7-C8-C9-C10 -112°; C8-C9-C10-C11 37°; C16-C17-C18-F19 61°, 5.45
5: H22-N1-C2-C3 61°; N1-C2-C3-C4 -116°; C7-C8-C9-C10 -39°; C8-C9-C10-C11 116°; C16-C17-C18-F19 178°, 7.70

NCc1cnn(C(F)(F)F)c1

1: H12-N1-C2-C3 -174°; N1-C2-C3-C4 -156°; N5-N6-C7-F8 -173°, 0.00
2: H12-N1-C2-C3 -56°; N1-C2-C3-C4 -73°; N5-N6-C7-F8 175°, 2.75

NCc1cnn[nH]1

1: H8-N1-C2-C3 73°; N1-C2-C3-C4 -150°, 0.00
2: H8-N1-C2-C3 56°; N1-C2-C3-C4 -97°, 9.81
3: H8-N1-C2-C3 -175°; N1-C2-C3-C4 22°, 10.54

NCc1cnnc(B(O)O)c1F

1: H13-N1-C2-C3 56°; N1-C2-C3-C4 -111°; N6-C7-B8-O9 0°; C7-B8-O9-H18 0°; C7-B8-O10-H19 180°; hydrogen bond O9-H···N6 2.17 Å, 0.00
2: H13-N1-C2-C3 173°; N1-C2-C3-C4 104°; N6-C7-B8-O9 0°; C7-B8-O9-H18 0°; C7-B8-O10-H19 180°; hydrogen bond O9-H···N6 2.17 Å, 5.65
3: H13-N1-C2-C3 175°; N1-C2-C3-C4 -97°; N6-C7-B8-O9 -180°; C7-B8-O9-H18 0°; C7-B8-O10-H19 0°; hydrogen bond O10-H···N6 2.20 Å, 7.85
4: H13-N1-C2-C3 -61°; N1-C2-C3-C4 -113°; N6-C7-B8-O9 -35°; C7-B8-O9-H18 177°; C7-B8-O10-H19 180°, 37.28
5: H13-N1-C2-C3 -175°; N1-C2-C3-C4 -102°; N6-C7-B8-O9 -141°; C7-B8-O9-H18 -180°; C7-B8-O10-H19 -176°, 42.97